Bonds broken and formed, computed (gas phase, 298.15 K, bond dissociation enthalpies in kJ/mol, ±1.9 kJ/mol)

COCC#CC1CO1 + [H][H] (hydrogen) → C#CCOC (methoxymethylacetylene) + C1CO1 (ethylene oxide)
Broken: C-C in COCC#CC1CO1 536.4, H-H in [H][H] (hydrogen) 435.4
Formed: C-H in C#CCOC (methoxymethylacetylene) 556.2, C-H in C1CO1 (ethylene oxide) 434.8
ΔH = 971.8 - 991.0 = -19.2 kJ/mol